Calculated conformers of O=[N+]([O-])[C@H]1CCC[C@@H](F)C1 (isolated molecules, atoms numbered as in the SMILES, hydrogens last, machine-learned potential, ±0.4 kJ/mol)

conformer	shape	energy above the lowest (kJ/mol)
1	O1-N2-C4-C5 119°; N2 on C4 equatorial; F9 on C8 equatorial	0.0
2	O1-N2-C4-C5 4°; N2 on C4 axial; F9 on C8 axial	4.0
3	O1-N2-C4-C5 -61°	21.2
4	O1-N2-C4-C5 -166°	23.2